Bond strengths, computed (isolated molecules, 298.15 K, ±0.5 kcal/mol)

COC(=O)C=CCC(C)(C)C:

| bond | radicals formed | bond dissociation enthalpy (kcal/mol) |
| --- | --- | --- |
| C-H | COC(=O)[C]=CCC(C)(C)C + hydrogen atom, [H] | 112.5 |
| C-H | COC(=O)C=[C]CC(C)(C)C + hydrogen atom, [H] | 107.9 |
| C-C | CO[C]=O + [CH]=CCC(C)(C)C | 106.8 |
| C-C | [CH]=CC(=O)OC + [CH2]C(C)(C)C | 103.9 |
| C-H | [CH2]C(C)(C)CC=CC(=O)OC + hydrogen atom, [H] | 102.2 |
| C-O | methoxy radical, C[O] + CC(C)(C)CC=C[C]=O | 99.6 |
| C-H | [CH2]OC(=O)C=CCC(C)(C)C + hydrogen atom, [H] | 98.9 |
| C-C | COC(=O)C=CC[C](C)C + methyl radical, [CH3] | 87.5 |
| C-O | methyl radical, [CH3] + CC(C)(C)CC=CC([O])=O | 87.5 |
| C-H | COC(=O)C=C[CH]C(C)(C)C + hydrogen atom, [H] | 86.4 |
| C-C | [CH2]C=CC(=O)OC + tert-butyl radical, C[C](C)C | 70.8 |

Clc1cc(C2CC2)[nH]n1:

| bond | radicals formed | bond dissociation enthalpy (kcal/mol) |
| --- | --- | --- |
| C-H | Clc1[c]c(C2CC2)[nH]n1 + hydrogen atom, [H] | 121.7 |
| C-C | Clc1c[c][nH]n1 + [CH]1CC1 | 120.3 |
| C-H | Clc1cc(C2[CH]C2)[nH]n1 + hydrogen atom, [H] | 108.6 |
| N-H | ClC1=N[N]C(C2CC2)=C1 + hydrogen atom, [H] | 100.4 |
| C-Cl | chlorine atom, [Cl] + [c]1cc(C2CC2)[nH]n1 | 99.7 |
| C-H | Clc1cc([C]2CC2)[nH]n1 + hydrogen atom, [H] | 98.3 |

Oc1nccc(Cc2ccccc2)n1:

| bond | radicals formed | bond dissociation enthalpy (kcal/mol) |
| --- | --- | --- |
| C-O | hydroxyl radical, [OH] + [c]1nccc(Cc2ccccc2)n1 | 117.9 |
| C-H | Oc1nc[c]c(Cc2ccccc2)n1 + hydrogen atom, [H] | 115.8 |
| C-H | Oc1nccc(Cc2cc[c]cc2)n1 + hydrogen atom, [H] | 112.9 |
| C-H | Oc1nccc(Cc2c[c]ccc2)n1 + hydrogen atom, [H] | 112.6 |
| C-H | Oc1nccc(Cc2[c]cccc2)n1 + hydrogen atom, [H] | 112.5 |
| C-H | Oc1n[c]cc(Cc2ccccc2)n1 + hydrogen atom, [H] | 107.0 |
| O-H | [O]c1nccc(Cc2ccccc2)n1 + hydrogen atom, [H] | 103.0 |
| C-C | [CH2]c1ccnc(O)n1 + phenyl radical, [c]1ccccc1 | 93.1 |
| C-C | Oc1n[c]ccn1 + benzyl radical, [CH2]c1ccccc1 | 88.0 |
| C-H | Oc1nccc([CH]c2ccccc2)n1 + hydrogen atom, [H] | 84.6 |

CC(C)(C)CNC(=O)OCS(C)(=O)=O:

| bond | radicals formed | bond dissociation enthalpy (kcal/mol) |
| --- | --- | --- |
| N-H | CC(C)(C)C[N]C(=O)OCS(C)(=O)=O + hydrogen atom, [H] | 108.7 |
| C-N | CC(C)(C)C[NH] + CS(=O)(=O)CO[C]=O | 105.0 |
| C-H | [CH2]S(=O)(=O)COC(=O)NCC(C)(C)C + hydrogen atom, [H] | 104.2 |
| C-H | [CH2]C(C)(C)CNC(=O)OCS(C)(=O)=O + hydrogen atom, [H] | 102.1 |
| C-O | CC(C)(C)CN[C]=O + CS(=O)(=O)C[O] | 100.7 |
| C-N | [CH2]C(C)(C)C + CS(=O)(=O)COC([NH])=O | 100.4 |
| C-H | CC(C)(C)CNC(=O)O[CH]S(C)(=O)=O + hydrogen atom, [H] | 99.0 |
| C-H | CC(C)(C)[CH]NC(=O)OCS(C)(=O)=O + hydrogen atom, [H] | 97.2 |
| C-O | CC(C)(C)CNC([O])=O + [CH2]S(C)(=O)=O | 88.8 |
| C-C | methyl radical, [CH3] + C[C](C)CNC(=O)OCS(C)(=O)=O | 88.4 |
| C-C | tert-butyl radical, C[C](C)C + [CH2]NC(=O)OCS(C)(=O)=O | 83.0 |
| C-S | CC(C)(C)CNC(=O)OC[S](=O)=O + methyl radical, [CH3] | 71.5 |
| C-S | [CH2]OC(=O)NCC(C)(C)C + C[S](=O)=O | 68.3 |

FC1CN(c2ccccc2)CCO1:

| bond | radicals formed | bond dissociation enthalpy (kcal/mol) |
| --- | --- | --- |
| C-F | fluorine atom, [F] + [CH]1CN(c2ccccc2)CCO1 | 117.8 |
| C-H | FC1CN(c2cc[c]cc2)CCO1 + hydrogen atom, [H] | 113.6 |
| C-H | FC1CN(c2c[c]ccc2)CCO1 + hydrogen atom, [H] | 112.3 |
| C-H | FC1CN(c2[c]cccc2)CCO1 + hydrogen atom, [H] | 111.5 |
| C-H | F[C]1CN(c2ccccc2)CCO1 + hydrogen atom, [H] | 99.4 |
| C-H | FC1CN(c2ccccc2)C[CH]O1 + hydrogen atom, [H] | 99.2 |
| C-N | FC1C[N]CCO1 + phenyl radical, [c]1ccccc1 | 95.5 |
| C-H | FC1CN(c2ccccc2)[CH]CO1 + hydrogen atom, [H] | 92.8 |
| C-H | FC1[CH]N(c2ccccc2)CCO1 + hydrogen atom, [H] | 89.5 |

CC=CC[SiH3]:

| bond | radicals formed | bond dissociation enthalpy (kcal/mol) |
| --- | --- | --- |
| C-H | C[C]=CC[SiH3] + hydrogen atom, [H] | 108.4 |
| C-H | CC=[C]C[SiH3] + hydrogen atom, [H] | 107.3 |
| C-C | methyl radical, [CH3] + [CH]=CC[SiH3] | 101.6 |
| C-C | [CH]=CC + [CH2][SiH3] | 99.0 |
| Si-H | CC=CC[SiH2] + hydrogen atom, [H] | 92.1 |
| C-H | [CH2]C=CC[SiH3] + hydrogen atom, [H] | 86.4 |
| C-H | CC=C[CH][SiH3] + hydrogen atom, [H] | 84.7 |
| C-Si | [CH2]C=CC + [SiH3] | 71.9 |